Bonds broken and formed (calculated, gas phase, 298.15 K, bond dissociation enthalpies in kJ/mol, from a machine-learned potential, ±2 kJ/mol)

Cc1coc(CO)n1 + bromine (BrBr) → Cc1coc(Br)n1 + OCBr; broken C-C in Cc1coc(CO)n1 453.0, Br-Br in bromine (BrBr) 192.5; formed C-Br in Cc1coc(Br)n1 351.4, C-Br in OCBr 287.5; ΔH 645.5 - 638.9 = 6.6 kJ/mol

CS(=O)(=O)C1OC1C#N + hydrogen peroxide (OO) → CS(=O)(=O)C1OC1O + N#CO; broken C-C in CS(=O)(=O)C1OC1C#N 500.9, O-O in hydrogen peroxide (OO) 209.5; formed C-O in CS(=O)(=O)C1OC1O 457.0, C-O in N#CO 491.9; ΔH 710.4 - 948.9 = -238.5 kJ/mol